Electron affinities of radicals, computed (gas phase, 298.15 K, machine-learned potential, ±0.03 eV)

| radical | anion | electron affinity (eV) |
| --- | --- | --- |
| COC(=O)[C](O)N(C)C | COC(=O)[C-](O)N(C)C | 0.883 |
| COc1ccc(COC=CC[O])cc1 | COc1ccc(COC=CC[O-])cc1 | 1.966 |
| CC(C)NC(=O)[N]C1CC1 | CC(C)NC(=O)[N-]C1CC1 | 2.161 |
| [CH2]C(=O)Oc1ccc(O)cc1[N+](=O)[O-] | [CH2-]C(=O)Oc1ccc(O)cc1[N+](=O)[O-] | 2.408 |
| CC(C)[N]C(=O)NC1CC1 | CC(C)[N-]C(=O)NC1CC1 | 2.462 |
| [CH2]C(=O)Oc1cc(S(C)(=O)=O)ccn1 | [CH2-]C(=O)Oc1cc(S(C)(=O)=O)ccn1 | 2.678 |
| COC(=O)C([O])N(C)C | COC(=O)C([O-])N(C)C | 2.692 |
| [CH2]S(=O)(=O)c1ccnc(OC(C)=O)c1 | [CH2-]S(=O)(=O)c1ccnc(OC(C)=O)c1 | 2.818 |
| [CH2]S(=O)(=O)c1cc2ccc(C(=O)O)cc2o1 | [CH2-]S(=O)(=O)c1cc2ccc(C(=O)O)cc2o1 | 2.880 |
| CC(=O)Oc1ccc([O])cc1[N+](=O)[O-] | CC(=O)Oc1ccc([O-])cc1[N+](=O)[O-] | 3.041 |
| c1ccc2c(c1)[N]N=N2 | c1ccc2[n-]nnc2c1 | 3.559 |
| CS(=O)(=O)c1cc2ccc(C([O])=O)cc2o1 | CS(=O)(=O)c1cc2ccc(C(=O)[O-])cc2o1 | 3.987 |